**Geometry (calculated, isolated molecules, Å, at the energy minimum)**

COc1cccc([C@H](C#N)O[C@@]2(C)NOC[C@@]2(N)S(N)(=O)=O)c1, C13H18N4O5S

Rotational constants (GHz): 0.358, 0.195, 0.161

41
C13H18N4O5S
O -2.17 -1.92 1.81
N -1.58 0.59 3.39
N 3.10 -2.52 0.59
H 0.56 -0.69 3.96
S -2.27 -0.67 1.12
C -1.17 0.48 2.01
O 0.23 2.33 1.52
H -4.24 0.22 0.65
H 0.28 -1.92 2.71
H 0.80 1.54 3.23
H -1.81 2.55 1.84
H 1.80 0.76 -5.13
C 0.75 -0.08 -3.47
C -1.12 1.86 1.36
C 0.33 0.08 1.96
C 2.55 -1.52 0.39
C 0.75 -0.34 -2.11
H -1.66 -0.32 3.82
N -3.75 -0.01 1.50
O -0.27 -0.41 -4.31
H -1.04 -2.05 -3.30
C 1.87 -0.23 0.14
C -1.36 -1.10 -3.72
H -1.84 -0.51 -2.94
C 2.93 0.72 -1.93
H -0.08 -0.81 -1.62
H 2.43 0.55 0.66
H -4.28 -0.63 2.09
H -1.33 1.80 0.29
C 2.91 0.96 -3.30
C 1.83 0.57 -4.07
C 0.78 -0.98 2.94
O 0.54 -0.28 0.61
H 1.85 -1.13 2.85
H -2.47 1.05 3.46
H 3.77 1.03 -1.32
H -2.06 -1.28 -4.53
N 0.97 1.34 2.25
H 3.75 1.47 -3.76
O -2.13 -0.57 -0.29
C 1.85 0.07 -1.35

COc1cccc([C@H](C)B(O)O)c1, C9H13BO3

Rotational constants (GHz): 1.666, 0.396, 0.386

26
C9H13BO3
C 0.03 1.03 -0.24
C -2.83 2.90 -1.46
C 2.60 -1.52 -0.27
C -1.75 -1.05 -0.61
C -2.16 0.25 -0.91
C 1.81 -0.53 0.60
O -1.53 2.59 -0.98
H -2.45 -1.87 -0.76
H 2.65 -1.16 -1.30
B 1.79 -1.00 2.13
C 0.43 -0.27 0.05
H -0.19 -2.34 0.08
H -2.85 3.97 -1.59
H 2.13 -2.50 -0.28
H -0.14 -1.03 2.30
C -0.48 -1.32 -0.14
H 3.72 -1.08 2.30
H -3.59 2.61 -0.73
H 0.70 1.86 -0.11
H -3.16 0.42 -1.28
O 2.94 -1.23 2.83
C -1.26 1.29 -0.72
O 0.64 -1.19 2.83
H 2.35 0.42 0.59
H -3.02 2.41 -2.41
H 3.62 -1.65 0.09